Bond dissociation enthalpies (calculated, isolated molecules, 298.15 K, some bonds left out, ±0.5 kcal/mol)

**C1CC2NSCC2O1**

bond: radicals formed, bond dissociation enthalpy (kcal/mol)
N-H: C1CC2[N]SCC2O1 + [H], 79.1
C-H: [CH]1SNC2CCOC12 + [H], 92.6
C-H: C1CC2NSC[C]2O1 + [H], 94.4
C-H: [CH]1CC2NSCC2O1 + [H], 94.8
C-H: C1C[C]2NSCC2O1 + [H], 99.3
C-H: [CH]1COC2CSNC12 + [H], 99.8

**CN1CCC(Cl)C1**

C-N: [CH3] + ClC1CC[N]C1, 76.9
C-Cl: CN1C[CH]CC1 + [Cl], 82.9
C-H: CN1[CH]C(Cl)CC1 + [H], 87.6
C-H: CN1[CH]CC(Cl)C1 + [H], 91.2
C-H: [CH2]N1CCC(Cl)C1 + [H], 92.9
C-H: CN1CC[C](Cl)C1 + [H], 95.8
C-H: CN1C[CH]C(Cl)C1 + [H], 97.3

**COc1nnncc1C**

C-O: [CH3] + Cc1cnnnc1[O], 79.7
C-H: [CH2]c1cnnnc1OC + [H], 90.0
C-O: C[O] + Cc1[c]nnnc1, 105.5
C-C: COc1[c]cnnn1 + [CH3], 105.6
C-H: COc1nnn[c]c1C + [H], 109.0